# Proton affinities of c1cc2cocc2cn1, computed (gas phase, 298.15 K, ±0.02 eV)

ion formed: atom | proton affinity (eV)
- c1cc2cocc2c[nH+]1: N | 9.814